Vibrations, calculated (isolated molecules, harmonic):

**OCC/C=C/OC[SiH3], C5H12O2Si**

Frequencies (harmonic, cm-1): 46, 63, 98, 114, 151, 184, 232, 293, 327, 358, 391, 507, 541, 603, 617, 800, 809, 873, 890, 925, 939, 959, 959, 970, 979, 1026, 1098, 1140, 1198, 1221, 1242, 1251, 1307, 1324, 1358, 1376, 1383, 1432, 1480, 1484, 1521, 1702, 2256, 2271, 2275, 2997, 3002, 3035, 3043, 3088, 3104, 3181, 3193, 3802
Zero-point energy: 427.2 kJ/mol
Entropy at 298.15 K (vibrations below 60 cm^-1 counted as 60): 425.0 J/(mol K)
Rotational constants (GHz): 4.752, 0.544, 0.531

**COC(=O)/C=[O+]\[O-], C3H4O4**

Frequencies (harmonic, cm-1): 40, 148, 168, 180, 299, 360, 377, 566, 703, 804, 805, 877, 999, 1072, 1183, 1220, 1312, 1343, 1436, 1480, 1498, 1504, 1748, 3072, 3157, 3194, 3245
Zero-point energy: 196.1 kJ/mol
Entropy at 298.15 K (vibrations below 60 cm^-1 counted as 60): 354.0 J/(mol K)
Rotational constants (GHz): 4.989, 2.034, 1.458

**O=C(N[C@H]1CCC[C@H](OC(F)(F)F)C1)c1cnc2cccnc2n1, C15H15F3N4O2**

Frequencies (harmonic, cm-1): 12, 16, 28, 40, 57, 68, 91, 99, 118, 179, 184, 208, 226, 250, 257, 321, 347, 368, 374, 421, 443, 452, 459, 478, 498, 507, 516, 542, 559, 584, 595, 604, 626, 632, 658, 662, 718, 783, 788, 804, 806, 830, 845, 852, 874, 901, 920, 925, 948, 972, 981, 994, 1000, 1008, 1030, 1055, 1057, 1078, 1108, 1118, 1134, 1152, 1169, 1180, 1187, 1221, 1229, 1234, 1265, 1278, 1292, 1296, 1313, 1332, 1344, 1351, 1370, 1373, 1382, 1396, 1400, 1400, 1418, 1430, 1431, 1480, 1486, 1490, 1498, 1507, 1524, 1572, 1599, 1611, 1648, 1740, 3017, 3025, 3038, 3050, 3075, 3092, 3095, 3098, 3102, 3105, 3170, 3202, 3210, 3217, 3583
Zero-point energy: 787.7 kJ/mol
Entropy at 298.15 K (vibrations below 60 cm^-1 counted as 60): 612.4 J/(mol K)
Rotational constants (GHz): 0.560, 0.084, 0.083

**C[S@](=O)[C@H]1N[C@H]1C(C)(C)C, C7H15NOS**

Frequencies (harmonic, cm-1): 57, 70, 124, 157, 198, 225, 238, 250, 274, 280, 305, 314, 349, 380, 399, 411, 526, 569, 668, 692, 763, 852, 911, 931, 948, 952, 956, 962, 967, 991, 1040, 1052, 1105, 1111, 1176, 1195, 1240, 1261, 1265, 1326, 1330, 1365, 1399, 1403, 1423, 1452, 1456, 1473, 1487, 1490, 1493, 1511, 1513, 1527, 3026, 3028, 3037, 3043, 3092, 3100, 3104, 3107, 3110, 3111, 3116, 3130, 3148, 3158, 3534
Zero-point energy: 566.2 kJ/mol
Entropy at 298.15 K (vibrations below 60 cm^-1 counted as 60): 447.2 J/(mol K)
Rotational constants (GHz): 2.083, 0.729, 0.651

**C[S@](=O)[C@@H]1N[C@H]1C(C)(C)C, C7H15NOS**

Frequencies (harmonic, cm-1): 45, 79, 101, 155, 207, 219, 234, 240, 273, 286, 311, 318, 350, 381, 417, 457, 494, 532, 699, 720, 756, 869, 891, 945, 951, 953, 963, 969, 970, 1038, 1045, 1066, 1099, 1111, 1155, 1207, 1258, 1265, 1284, 1310, 1320, 1332, 1399, 1399, 1422, 1451, 1458, 1470, 1487, 1492, 1497, 1510, 1512, 1531, 3021, 3027, 3033, 3041, 3095, 3101, 3103, 3107, 3114, 3117, 3125, 3146, 3160, 3162, 3446
Zero-point energy: 566.4 kJ/mol
Entropy at 298.15 K (vibrations below 60 cm^-1 counted as 60): 447.6 J/(mol K)
Rotational constants (GHz): 2.084, 0.688, 0.636